Conformers, computed (gas phase, atoms numbered as in the SMILES, hydrogens last, ±0.4 kJ/mol):

O=S(=O)(Nc1ncc2ncncc2n1)c1ccccc1:

| conformer | shape | relative energy (kJ/mol) |
| --- | --- | --- |
| 1 | O1-S2-N4-C5 -177°; S2-N4-C5-N6 173°; O1-S2-C15-C16 -27° | 0.00 |
| 2 | O1-S2-N4-C5 -51°; S2-N4-C5-N6 177°; O1-S2-C15-C16 13° | 0.04 |
| 3 | O1-S2-N4-C5 -169°; S2-N4-C5-N6 -22°; O1-S2-C15-C16 -29° | 2.96 |

O=S(=O)(Nc1nccc2ccccc12)[C@H]1CNc2onnc2C1:

| conformer | shape | relative energy (kJ/mol) |
| --- | --- | --- |
| 1 | O1-S2-N4-C5 -170°; S2-N4-C5-N6 100°; O1-S2-C15-C16 -71° | 0.00 |
| 2 | O1-S2-N4-C5 38°; S2-N4-C5-N6 34°; O1-S2-C15-C16 62° | 1.23 |
| 3 | O1-S2-N4-C5 164°; S2-N4-C5-N6 -102°; O1-S2-C15-C16 -49° | 1.88 |
| 4 | O1-S2-N4-C5 -62°; S2-N4-C5-N6 -99°; O1-S2-C15-C16 178° | 4.55 |
| 5 | O1-S2-N4-C5 163°; S2-N4-C5-N6 -101°; O1-S2-C15-C16 43° | 4.59 |

O=S(=O)(Nc1nccc2ccccc12)c1cccc2c1CCC2:

| conformer | shape | relative energy (kJ/mol) |
| --- | --- | --- |
| 1 | O1-S2-N4-C5 -69°; S2-N4-C5-N6 -103°; O1-S2-C15-C16 3° | 0.00 |
| 2 | O1-S2-N4-C5 -57°; S2-N4-C5-N6 -99°; O1-S2-C15-C16 -154° | 0.30 |
| 3 | O1-S2-N4-C5 -63°; S2-N4-C5-N6 -100°; O1-S2-C15-C16 -157° | 0.36 |
| 4 | O1-S2-N4-C5 69°; S2-N4-C5-N6 101°; O1-S2-C15-C16 159° | 0.45 |
| 5 | O1-S2-N4-C5 -77°; S2-N4-C5-N6 -104°; O1-S2-C15-C16 9° | 0.88 |

O=S(=O)(Nc1ncccc1F)[C@H]1CSc2cnoc21:

| conformer | shape | relative energy (kJ/mol) |
| --- | --- | --- |
| 1 | O1-S2-N4-C5 139°; S2-N4-C5-N6 -126°; O1-S2-C12-C13 -67° | 0.00 |
| 2 | O1-S2-N4-C5 41°; S2-N4-C5-N6 97°; O1-S2-C12-C13 62° | 4.92 |
| 3 | O1-S2-N4-C5 15°; S2-N4-C5-N6 118°; O1-S2-C12-C13 45° | 5.49 |
| 4 | O1-S2-N4-C5 -5°; S2-N4-C5-N6 123°; O1-S2-C12-C13 178° | 5.94 |
| 5 | O1-S2-N4-C5 8°; S2-N4-C5-N6 124°; O1-S2-C12-C13 -55° | 6.58 |